Enthalpies of isomers of C12H14FN (calculated, gas phase, 298.15 K, ±3 kJ/mol)

isomer	relative enthalpy (kJ/mol)
Nc1ccc([C@@H]2CCC=C[C@H]2F)cc1	0.0
Nc1ccc([C@@H]2CCC=C2CF)cc1	18.6
NC[C@@H]1CCC=C1c1ccc(F)cc1	23.9
C=C[C@@H](F)N/C=C\c1ccc(C)cc1	73.8
N=C(Cc1ccc(F)cc1)C1CCC1	85.2
C=CCC/C(=N\C)c1ccc(F)cc1	97.9
C=C[C@@H](C)N/C=C\c1ccc(F)cc1	97.9
CN(C)/C=C/C=C/c1ccc(F)cc1	100.8
Fc1ccc(/C=N/CC2CCC2)cc1	105.2
Nc1ccc(/C=C(\CF)C2CC2)cc1	110.8
C=C[C@@H](N/C=C/CF)c1ccccc1	118.1
Fc1ccc([C@@H]2N[C@H]2C2CCC2)cc1	159.5